Distorted molecules, computed positions (Å) and forces (eV/Å, ±0.009). Atoms in the order of the SMILES, hydrogens last

## C=C(F)CO/C=C/[S@](C)=O

Energy above the relaxed shape: 2.538 eV

atom x y z Fx Fy Fz
C1 -1.522 1.862 -3.041 0.772 4.055 -1.535
C2 -0.652 2.127 -2.109 2.054 2.347 2.666
F3 0.099 3.353 -1.934 -1.555 -1.355 -1.183
C4 -0.219 1.442 -0.865 -5.804 -3.238 0.300
O5 -0.967 0.024 -0.849 0.975 2.919 -1.722
C6 -0.760 -0.747 0.228 -3.165 -0.642 -4.950
C7 0.026 -0.379 1.129 3.462 -1.304 7.374
S8 0.089 -1.729 2.539 -0.421 -1.301 -4.058
C9 1.896 -2.216 2.273 -1.146 3.951 -2.120
O10 -0.673 -2.838 1.748 1.096 1.156 2.301
H11 -1.740 2.729 -3.794 0.212 -2.341 1.234
H12 -1.865 0.898 -2.948 -1.415 -1.825 -0.451
H13 0.763 1.337 -0.825 4.433 -0.991 -0.130
H14 -0.518 1.837 0.104 -0.434 0.775 -0.476
H15 -1.347 -1.680 0.076 0.851 0.652 0.954
H16 0.608 0.455 1.444 0.022 0.636 -0.663
H17 2.057 -2.979 2.927 0.771 -2.022 1.648
H18 2.532 -1.288 2.414 -0.626 -1.225 0.236
H19 1.943 -2.471 1.203 -0.083 -0.246 0.574

Bond to hydrogen, length, relaxed length, force on H away from its neighbour:
C1–H11 1.169 1.078 -2.571
C1–H12 1.027 1.076 2.144
C4–H13 0.988 1.096 4.504
C4–H14 1.088 1.094 -0.023
C6–H15 1.113 1.081 -1.126
C7–H16 1.065 1.080 0.314
C9–H17 1.018 1.088 2.697
C9–H18 1.134 1.089 -1.324
C9–H19 1.101 1.088 -0.504

## Cc1ccc(ON=O)cc1

Energy above the relaxed shape: 0.698 eV

atom x y z Fx Fy Fz
C1 2.468 1.281 -0.171 0.017 -0.021 0.060
C2 1.163 0.546 -0.039 -0.357 -0.216 0.094
C3 0.759 0.023 1.189 -1.673 -1.273 1.447
C4 -0.474 -0.724 1.430 3.457 4.235 -10.081
C5 -1.229 -0.867 0.194 0.442 -0.373 2.571
O6 -2.393 -1.603 0.346 -0.245 -0.005 -0.303
N7 -3.533 -0.877 -0.215 0.059 -0.023 -0.016
O8 -4.498 -1.518 -0.128 -0.098 -0.029 0.006
C9 -0.849 -0.366 -1.042 0.151 0.017 0.361
C10 0.340 0.345 -1.146 0.040 0.026 -0.010
H11 2.707 1.820 0.744 0.003 -0.002 -0.004
H12 3.285 0.586 -0.369 -0.007 0.007 0.003
H13 2.434 1.996 -0.990 -0.017 -0.005 -0.002
H14 1.380 0.172 2.062 0.219 0.128 -0.027
H15 -0.756 -1.074 2.266 -1.960 -2.429 5.836
H16 -1.473 -0.534 -1.908 -0.024 -0.034 0.069
H17 0.636 0.744 -2.108 -0.006 -0.003 -0.003

Bond to hydrogen, length, relaxed length, force on H away from its neighbour:
C1–H11 1.089 1.089 -0.004
C1–H12 1.091 1.091 -0.010
C1–H13 1.088 1.088 -0.001
C3–H14 1.082 1.082 0.122
C4–H15 0.949 1.080 6.618
C9–H16 1.081 1.081 -0.036
C10–H17 1.083 1.083 0.000

## COC(=O)C1C=CC=C1

Energy above the relaxed shape: 6.114 eV

atom x y z Fx Fy Fz
C1 2.082 1.146 -1.930 -10.025 -1.085 -6.031
O2 1.274 0.758 -0.757 4.554 1.728 -1.726
C3 -0.010 0.504 -0.883 0.554 -0.800 0.812
O4 -0.632 0.357 -1.894 -0.132 0.467 0.177
C5 -0.394 0.254 0.559 -5.379 3.980 0.736
C6 -1.829 -0.270 0.609 -2.226 -1.509 2.397
C7 -1.791 -1.319 1.659 0.960 3.393 -5.273
C8 -0.445 -1.676 1.869 4.026 0.693 2.538
C9 0.356 -0.530 1.463 1.029 -4.696 0.607
H10 1.217 2.135 -2.745 2.694 -1.887 2.690
H11 3.074 1.264 -2.050 3.225 0.672 1.313
H12 1.726 0.402 -2.913 1.270 1.349 3.090
H13 -0.512 1.312 1.269 0.285 -2.050 -2.340
H14 -2.869 0.124 0.024 3.465 -1.072 1.756
H15 -2.542 -1.983 1.717 -2.752 -1.909 0.831
H16 -0.039 -2.674 2.541 -1.261 3.278 -1.971
H17 1.431 -0.353 1.477 -0.286 -0.553 0.391

Bond to hydrogen, length, relaxed length, force on H away from its neighbour:
C1–H10 1.546 1.087 -4.132
C1–H11 1.006 1.083 3.102
C1–H12 1.283 1.086 -3.502
C5–H13 1.280 1.098 -3.020
C6–H14 1.257 1.077 -4.021
C7–H15 1.004 1.079 3.369
C8–H16 1.270 1.078 -4.023
C9–H17 1.090 1.077 -0.367

## NC[C@H]([SiH3])CC(F)F

Energy above the relaxed shape: 0.252 eV

atom x y z Fx Fy Fz
N1 -1.665 1.669 1.023 0.852 0.382 0.257
C2 -0.455 1.549 0.165 -4.772 -2.394 -2.886
C3 -0.249 0.025 -0.086 0.537 0.550 0.311
Si4 -0.212 -0.814 1.607 0.019 -0.044 -0.020
C5 1.032 -0.157 -0.904 0.008 -0.129 -0.008
C6 1.174 -1.530 -1.499 0.022 0.032 -0.034
F7 2.322 -1.597 -2.227 0.009 -0.015 -0.004
F8 0.147 -1.773 -2.364 -0.001 0.005 0.013
H9 -1.789 2.635 1.293 -0.119 0.006 0.088
H10 -2.519 1.379 0.565 0.250 -0.032 -0.248
H11 0.341 1.969 0.610 2.712 1.445 1.644
H12 -0.652 2.008 -0.844 0.531 -0.083 0.822
H13 -1.083 -0.393 -0.660 -0.054 0.306 0.024
H14 0.578 -2.065 1.495 -0.004 -0.011 0.017
H15 -1.549 -1.178 2.104 0.000 0.000 0.006
H16 0.487 0.065 2.565 0.000 0.004 0.005
H17 1.918 0.033 -0.295 0.016 -0.005 -0.001
H18 1.055 0.549 -1.740 -0.004 -0.004 0.001
H19 1.190 -2.339 -0.773 -0.002 -0.011 0.013

Bond to hydrogen, length, relaxed length, force on H away from its neighbour:
N1–H9 1.011 1.011 0.044
N1–H10 1.012 1.012 -0.090
C2–H11 1.004 1.092 3.483
C2–H12 1.126 1.096 -0.863
C3–H13 1.095 1.095 -0.088
Si4–H14 1.484 1.484 0.006
Si4–H15 1.472 1.472 0.002
Si4–H16 1.476 1.476 0.006
C5–H17 1.092 1.092 0.012
C5–H18 1.094 1.094 -0.003
C6–H19 1.087 1.087 0.017

## C#C[C@H](O)/C=C\NC(C)=O

Energy above the relaxed shape: 3.342 eV

atom x y z Fx Fy Fz
C1 -2.912 -3.143 -0.354 -2.127 -2.204 -0.097
C2 -2.037 -2.419 0.088 0.001 0.904 -0.949
C3 -0.969 -1.299 0.274 -4.342 -3.990 2.307
O4 -1.634 -0.155 0.766 -1.116 1.166 -1.811
C5 -0.179 -1.285 -0.878 5.637 7.432 -1.450
C6 0.758 -0.143 -1.063 -7.274 -5.009 6.004
N7 0.866 0.751 -0.026 -2.227 0.783 2.869
C8 1.767 1.740 -0.049 5.547 -1.485 -5.589
C9 1.884 2.729 0.994 -3.766 -4.937 3.867
O10 2.665 1.699 -1.039 -3.555 0.729 3.848
H11 -3.770 -3.946 -0.583 2.650 2.482 0.657
H12 -0.472 -1.793 1.090 0.925 0.789 0.943
H13 -2.289 0.144 0.039 1.634 -0.728 1.737
H14 -0.277 -1.852 -1.702 -0.577 -2.220 -2.261
H15 1.394 -0.099 -1.778 3.899 0.621 -4.668
H16 0.135 0.761 0.806 1.780 -0.263 -2.712
H17 2.693 2.651 1.618 2.566 -0.701 0.873
H18 1.054 2.502 1.780 0.808 1.095 -1.437
H19 1.898 3.620 0.626 -0.461 5.535 -2.132

Bond to hydrogen, length, relaxed length, force on H away from its neighbour:
C1–H11 1.197 1.062 -3.689
C3–H12 1.076 1.092 0.780
O4–H13 1.023 0.962 -2.493
C5–H14 1.005 1.079 3.162
C6–H15 0.958 1.079 6.101
N7–H16 1.108 1.007 -3.214
C9–H17 1.025 1.087 2.611
C9–H18 1.165 1.087 -1.758
C9–H19 0.964 1.088 5.922

## c1ccc(C[C@H]2N[C@H]2[C@@H]2CO2)cc1

Energy above the relaxed shape: 3.619 eV

atom x y z Fx Fy Fz
C1 -0.006 -3.659 0.129 -0.325 -2.093 -2.903
C2 -0.298 -3.327 1.374 -0.939 1.955 2.363
C3 -0.229 -1.943 1.748 -1.462 -4.716 5.005
C4 0.184 -1.067 0.907 2.544 4.342 -3.328
C5 0.442 0.377 1.283 -3.311 -1.104 2.958
C6 -0.740 1.261 0.736 -0.240 -5.696 6.437
N7 -0.504 2.619 0.943 -3.272 3.335 0.213
C8 -0.667 1.934 -0.460 -1.373 3.062 -1.098
C9 0.543 2.084 -1.277 1.646 2.342 8.270
C10 0.440 2.720 -2.493 -4.828 5.645 -2.180
O11 0.558 1.453 -2.385 1.628 -9.902 -4.659
C12 0.502 -1.442 -0.401 0.837 0.226 -1.208
C13 0.388 -2.754 -0.838 0.834 2.302 1.061
H14 -0.200 -4.651 -0.232 0.277 -0.630 0.244
H15 -0.636 -4.073 2.067 -0.045 -0.076 0.271
H16 -0.382 -1.696 2.833 -0.024 -0.126 -1.214
H17 1.377 0.787 1.223 2.522 0.821 -1.835
H18 0.521 0.376 2.462 -1.326 0.222 -1.760
H19 -1.713 0.807 1.256 1.760 0.934 -1.892
H20 -1.521 3.082 1.226 3.378 -1.219 -1.159
H21 -1.634 2.229 -0.884 0.593 -0.353 -0.403
H22 1.514 2.264 -0.674 -1.508 -0.712 -0.922
H23 -0.579 3.003 -2.797 0.481 0.514 -0.015
H24 1.182 3.238 -2.912 2.904 2.036 -1.501
H25 0.996 -0.674 -1.017 -0.512 -0.512 0.034
H26 0.836 -2.983 -1.771 -0.236 -0.598 -0.779

Bond to hydrogen, length, relaxed length, force on H away from its neighbour:
C1–H14 1.073 1.081 0.450
C2–H15 1.073 1.081 0.242
C3–H16 1.123 1.083 -1.197
C5–H17 1.023 1.089 2.743
C5–H18 1.182 1.091 -1.845
C6–H19 1.193 1.085 -2.616
N7–H20 1.153 1.012 -3.754
C8–H21 1.096 1.084 -0.462
C9–H22 1.157 1.084 -1.857
C10–H23 1.100 1.082 -0.309
C10–H24 0.997 1.081 3.849
C12–H25 1.102 1.081 -0.606
C13–H26 1.060 1.081 0.715